## Conformers, calculated (isolated molecules, atoms numbered as in the SMILES, hydrogens last, machine-learned potential, ±0.4 kJ/mol)

### C[C@@H]1[C@@H](S[C@@H](C)C(=O)CN(C)C)CCC[C@@H]1C(N)=O

conformer: shape | relative energy (kJ/mol)
- 1: C2-C3-S4-C5 -105°; C3-S4-C5-C6 -67°; S4-C5-C7-O8 -98°; C5-C7-C9-N10 50°; C7-C9-N10-C11 -169°; C1 on C2 axial; S4 on C3 axial; C17 on C16 equatorial | 0.00
- 2: C2-C3-S4-C5 -67°; C3-S4-C5-C6 -37°; S4-C5-C7-O8 -18°; C5-C7-C9-N10 -37°; C7-C9-N10-C11 -72°; C1 on C2 axial; S4 on C3 axial; C17 on C16 equatorial; hydrogen bond N18-H···O8 2.09 Å | 0.26
- 3: C2-C3-S4-C5 -90°; C3-S4-C5-C6 -69°; S4-C5-C7-O8 -91°; C5-C7-C9-N10 -94°; C7-C9-N10-C11 93°; C1 on C2 axial; S4 on C3 axial; C17 on C16 equatorial; hydrogen bond N18-H···N10 2.16 Å | 5.42
- 4: C2-C3-S4-C5 -130°; C3-S4-C5-C6 170°; S4-C5-C7-O8 102°; C5-C7-C9-N10 -90°; C7-C9-N10-C11 -75°; C1 on C2 equatorial; S4 on C3 equatorial; C17 on C16 axial | 10.14
- 5: C2-C3-S4-C5 -156°; C3-S4-C5-C6 83°; S4-C5-C7-O8 -117°; C5-C7-C9-N10 167°; C7-C9-N10-C11 -165°; C1 on C2 equatorial; S4 on C3 equatorial; C17 on C16 axial | 16.78

### C[C@@H]1[C@@H](S[C@H](C)C(=O)CN(C)C)CCC[C@@H]1C(N)=O

- 1: C2-C3-S4-C5 -160°; C3-S4-C5-C6 -124°; S4-C5-C7-O8 112°; C5-C7-C9-N10 -40°; C7-C9-N10-C11 -72°; C1 on C2 axial; S4 on C3 axial; C17 on C16 equatorial | 0.00
- 2: C2-C3-S4-C5 -72°; C3-S4-C5-C6 -106°; S4-C5-C7-O8 86°; C5-C7-C9-N10 172°; C7-C9-N10-C11 -167°; C1 on C2 axial; S4 on C3 axial; C17 on C16 equatorial | 2.92
- 3: C2-C3-S4-C5 -99°; C3-S4-C5-C6 59°; S4-C5-C7-O8 97°; C5-C7-C9-N10 169°; C7-C9-N10-C11 -165°; C1 on C2 axial; S4 on C3 axial; C17 on C16 equatorial | 3.16
- 4: C2-C3-S4-C5 -102°; C3-S4-C5-C6 -77°; S4-C5-C7-O8 92°; C5-C7-C9-N10 171°; C7-C9-N10-C11 -63°; C1 on C2 equatorial; S4 on C3 equatorial; C17 on C16 axial | 6.26
- 5: C2-C3-S4-C5 -168°; C3-S4-C5-C6 39°; S4-C5-C7-O8 15°; C5-C7-C9-N10 41°; C7-C9-N10-C11 -168°; C1 on C2 equatorial; S4 on C3 equatorial; C17 on C16 axial | 14.78

### CNc1ccc(NC(=O)c2nonc2O)nn1

- 1: C1-N2-C3-C4 171°; C5-C6-N7-C8 2°; C6-N7-C8-O9 0°; N7-C8-C10-N11 1°; N13-C14-O15-H25 180°; hydrogen bond O15-H···O9 1.95 Å | 0.00
- 2: C1-N2-C3-C4 18°; C5-C6-N7-C8 5°; C6-N7-C8-O9 -1°; N7-C8-C10-N11 2°; N13-C14-O15-H25 179°; hydrogen bond O15-H···O9 1.94 Å | 0.75
- 3: C1-N2-C3-C4 170°; C5-C6-N7-C8 2°; C6-N7-C8-O9 0°; N7-C8-C10-N11 1°; N13-C14-O15-H25 0° | 22.26
- 4: C1-N2-C3-C4 -22°; C5-C6-N7-C8 -3°; C6-N7-C8-O9 0°; N7-C8-C10-N11 -3°; N13-C14-O15-H25 0° | 23.06
- 5: C1-N2-C3-C4 171°; C5-C6-N7-C8 1°; C6-N7-C8-O9 1°; N7-C8-C10-N11 -180°; N13-C14-O15-H25 0° | 27.90